## Conformers, calculated (isolated molecules, atoms numbered as in the SMILES, hydrogens last, ±0.004 eV)

### COC(=O)c1cccc(C(=O)OCC(N)=O)c1

conformer: shape | energy above the lowest (eV)
1: C1-O2-C3-O4 0°; O2-C3-C5-C6 -180°; C8-C9-C10-O11 2°; C9-C10-O12-C13 176°; C10-O12-C13-C14 88°; hydrogen bond N15-H···O11 2.07 Å | 0.000
2: C1-O2-C3-O4 0°; O2-C3-C5-C6 179°; C8-C9-C10-O11 6°; C9-C10-O12-C13 -178°; C10-O12-C13-C14 -171° | 0.003
3: C1-O2-C3-O4 0°; O2-C3-C5-C6 2°; C8-C9-C10-O11 -3°; C9-C10-O12-C13 180°; C10-O12-C13-C14 87° | 0.012
4: C1-O2-C3-O4 0°; O2-C3-C5-C6 1°; C8-C9-C10-O11 -1°; C9-C10-O12-C13 -176°; C10-O12-C13-C14 -88°; hydrogen bond N15-H···O11 2.07 Å | 0.013

### COC(=O)c1cccc(C(=O)OCC2CC2)c1

1: C1-O2-C3-O4 0°; O2-C3-C5-C6 -179°; C8-C9-C10-O11 -5°; C9-C10-O12-C13 177°; C10-O12-C13-C14 -94° | 0.000
2: C1-O2-C3-O4 0°; O2-C3-C5-C6 0°; C8-C9-C10-O11 2°; C9-C10-O12-C13 -177°; C10-O12-C13-C14 93° | 0.003
3: C1-O2-C3-O4 0°; O2-C3-C5-C6 -179°; C8-C9-C10-O11 -178°; C9-C10-O12-C13 -180°; C10-O12-C13-C14 78° | 0.004
4: C1-O2-C3-O4 0°; O2-C3-C5-C6 1°; C8-C9-C10-O11 1°; C9-C10-O12-C13 -180°; C10-O12-C13-C14 -180° | 0.008
5: C1-O2-C3-O4 0°; O2-C3-C5-C6 177°; C8-C9-C10-O11 177°; C9-C10-O12-C13 -180°; C10-O12-C13-C14 178° | 0.010